## Conformers (calculated, gas phase, atoms numbered as in the SMILES, hydrogens last, ±0.4 kJ/mol)

### CO[C@H](O)[C@@H](O)Cc1ccc(C#N)cc1

conformer,shape,ΔE (kJ/mol)
1,C1-O2-C3-O4 -64°; O2-C3-O4-H20 -73°; O2-C3-C5-O6 62°; C3-C5-O6-H22 -58°; C3-C5-C7-C8 63°,0.00
2,C1-O2-C3-O4 -60°; O2-C3-O4-H20 -80°; O2-C3-C5-O6 67°; C3-C5-O6-H22 -59°; C3-C5-C7-C8 -64°; hydrogen bond O4-H···O6 2.27 Å,8.70
3,C1-O2-C3-O4 -62°; O2-C3-O4-H20 -79°; O2-C3-C5-O6 66°; C3-C5-O6-H22 -59°; C3-C5-C7-C8 -68°; hydrogen bond O4-H···O6 2.29 Å,8.74
4,C1-O2-C3-O4 -70°; O2-C3-O4-H20 -51°; O2-C3-C5-O6 175°; C3-C5-O6-H22 -43°; C3-C5-C7-C8 173°; hydrogen bond O6-H···O4 2.22 Å,9.05
5,C1-O2-C3-O4 -68°; O2-C3-O4-H20 -65°; O2-C3-C5-O6 -69°; C3-C5-O6-H22 55°; C3-C5-C7-C8 63°,11.21

### CO[C@H](O)[C@H](O)Cc1ccc(Cl)cc1

conformer,shape,ΔE (kJ/mol)
1,C1-O2-C3-O4 -71°; O2-C3-O4-H19 -59°; O2-C3-C5-O6 -55°; C3-C5-O6-H21 45°; C3-C5-C7-C8 55°; hydrogen bond O6-H···O2 2.19 Å,0.00
2,C1-O2-C3-O4 -68°; O2-C3-O4-H19 -57°; O2-C3-C5-O6 173°; C3-C5-O6-H21 -36°; C3-C5-C7-C8 60°; hydrogen bond O6-H···O4 2.18 Å,0.05
3,C1-O2-C3-O4 -62°; O2-C3-O4-H19 -78°; O2-C3-C5-O6 64°; C3-C5-O6-H21 -59°; C3-C5-C7-C8 -172°; hydrogen bond O4-H···O6 2.25 Å,0.07
4,C1-O2-C3-O4 -66°; O2-C3-O4-H19 -76°; O2-C3-C5-O6 73°; C3-C5-O6-H21 164°; C3-C5-C7-C8 -59°; hydrogen bond O4-H···O6 2.12 Å,5.67

### CO[C@H](O)[C@@H](O)Cc1ccc(Cl)cc1

conformer,shape,ΔE (kJ/mol)
1,C1-O2-C3-O4 -62°; O2-C3-O4-H19 -75°; O2-C3-C5-O6 65°; C3-C5-O6-H21 -62°; C3-C5-C7-C8 173°; hydrogen bond O4-H···O6 2.27 Å,0.00
2,C1-O2-C3-O4 -68°; O2-C3-O4-H19 -66°; O2-C3-C5-O6 -69°; C3-C5-O6-H21 55°; C3-C5-C7-C8 63°,6.17
3,C1-O2-C3-O4 -61°; O2-C3-O4-H19 -82°; O2-C3-C5-O6 66°; C3-C5-O6-H21 -58°; C3-C5-C7-C8 -65°; hydrogen bond O4-H···O6 2.28 Å,6.41
4,C1-O2-C3-O4 -61°; O2-C3-O4-H19 -82°; O2-C3-C5-O6 65°; C3-C5-O6-H21 -58°; C3-C5-C7-C8 -67°,6.48
5,C1-O2-C3-O4 -62°; O2-C3-O4-H19 -75°; O2-C3-C5-O6 75°; C3-C5-O6-H21 173°; C3-C5-C7-C8 -177°; hydrogen bond O4-H···O6 2.12 Å,6.76

### COC[C@H](O)[C@H](O)C(=O)O

conformer,shape,ΔE (kJ/mol)
1,C1-O2-C3-C4 -178°; O2-C3-C4-O5 -173°; C3-C4-O5-H17 -165°; C3-C4-C6-O7 -58°; C4-C6-O7-H19 25°; hydrogen bond O5-H···O9 1.95 Å; hydrogen bond O7-H···O2 1.82 Å; hydrogen bond O10-H···O7 1.87 Å,0.00
2,C1-O2-C3-C4 -87°; O2-C3-C4-O5 -52°; C3-C4-O5-H17 39°; C3-C4-C6-O7 -57°; C4-C6-O7-H19 -133°; hydrogen bond O5-H···O2 2.17 Å; hydrogen bond O7-H···O9 1.99 Å; hydrogen bond O10-H···O5 1.80 Å,5.25
3,C1-O2-C3-C4 -177°; O2-C3-C4-O5 70°; C3-C4-O5-H17 -75°; C3-C4-C6-O7 67°; C4-C6-O7-H19 -43°; hydrogen bond O7-H···O2 1.84 Å; hydrogen bond O10-H···O7 1.96 Å,6.47
4,C1-O2-C3-C4 177°; O2-C3-C4-O5 -53°; C3-C4-O5-H17 41°; C3-C4-C6-O7 69°; C4-C6-O7-H19 38°; hydrogen bond O5-H···O2 2.13 Å; hydrogen bond O7-H···O5 2.11 Å; hydrogen bond O10-H···O7 1.90 Å,7.25
5,C1-O2-C3-C4 -177°; O2-C3-C4-O5 72°; C3-C4-O5-H17 174°; C3-C4-C6-O7 -152°; C4-C6-O7-H19 -135°; hydrogen bond O7-H···O9 1.92 Å; hydrogen bond O10-H···O2 1.66 Å,8.82

### COC[C@H](O)[C@@H](O)C(=O)O

conformer,shape,ΔE (kJ/mol)
1,C1-O2-C3-C4 177°; O2-C3-C4-O5 -55°; C3-C4-O5-H17 42°; C3-C4-C6-O7 -66°; C4-C6-O7-H19 134°; hydrogen bond O5-H···O2 2.17 Å; hydrogen bond O7-H···O9 2.02 Å; hydrogen bond O10-H···O5 1.81 Å,0.00
2,C1-O2-C3-C4 -178°; O2-C3-C4-O5 -180°; C3-C4-O5-H17 -152°; C3-C4-C6-O7 145°; C4-C6-O7-H19 123°; hydrogen bond O5-H···O7 1.95 Å; hydrogen bond O7-H···O9 1.92 Å; hydrogen bond O10-H···O2 1.68 Å,3.41
3,C1-O2-C3-C4 180°; O2-C3-C4-O5 -176°; C3-C4-O5-H17 -74°; C3-C4-C6-O7 66°; C4-C6-O7-H19 128°; hydrogen bond O5-H···O7 2.28 Å; hydrogen bond O7-H···O9 2.04 Å,4.52
4,C1-O2-C3-C4 -80°; O2-C3-C4-O5 89°; C3-C4-O5-H17 -175°; C3-C4-C6-O7 -180°; C4-C6-O7-H19 113°; hydrogen bond O7-H···O9 2.02 Å; hydrogen bond O10-H···O2 1.78 Å,6.11
5,C1-O2-C3-C4 177°; O2-C3-C4-O5 59°; C3-C4-O5-H17 -56°; C3-C4-C6-O7 -65°; C4-C6-O7-H19 126°; hydrogen bond O7-H···O9 2.04 Å,6.65

### COC[C@H](O)[C@@H](O)C(C)=O

conformer,shape,ΔE (kJ/mol)
1,C1-O2-C3-C4 -179°; O2-C3-C4-O5 -173°; C3-C4-O5-H17 -77°; C3-C4-C6-O7 65°; C4-C6-O7-H19 130°; hydrogen bond O5-H···O7 2.27 Å; hydrogen bond O7-H···O10 1.96 Å,0.00
2,C1-O2-C3-C4 175°; O2-C3-C4-O5 51°; C3-C4-O5-H17 -33°; C3-C4-C6-O7 -68°; C4-C6-O7-H19 125°; hydrogen bond O5-H···O2 2.15 Å; hydrogen bond O7-H···O10 1.95 Å,3.85
3,C1-O2-C3-C4 178°; O2-C3-C4-O5 -59°; C3-C4-O5-H17 49°; C3-C4-C6-O7 -71°; C4-C6-O7-H19 120°; hydrogen bond O7-H···O10 1.96 Å,5.65
4,C1-O2-C3-C4 177°; O2-C3-C4-O5 -58°; C3-C4-O5-H17 48°; C3-C4-C6-O7 -70°; C4-C6-O7-H19 123°; hydrogen bond O5-H···O2 2.25 Å; hydrogen bond O7-H···O10 1.95 Å,5.79
5,C1-O2-C3-C4 -176°; O2-C3-C4-O5 72°; C3-C4-O5-H17 -80°; C3-C4-C6-O7 75°; C4-C6-O7-H19 -57°; hydrogen bond O5-H···O7 2.24 Å; hydrogen bond O7-H···O2 1.94 Å,7.69